# Conformers, calculated (isolated molecules, atoms numbered as in the SMILES, hydrogens last, from a machine-learned potential, ±0.4 kJ/mol)

## FC[C@@H]1CC[C@@H](F)C1

conformer,shape,relative energy (kJ/mol)
1,F1-C2-C3-C4 60°,0.00
2,F1-C2-C3-C4 63°,5.77

## FC[C@@H]1CC[C@H](F)C1

conformer,shape,relative energy (kJ/mol)
1,F1-C2-C3-C4 -178°,0.00
2,F1-C2-C3-C4 60°,8.45

## Fc1ccc([C@@H]2CC[C@@H](Br)C2)cc1

conformer,shape,relative energy (kJ/mol)
1,C4-C5-C6-C7 52°,0.00
2,C4-C5-C6-C7 54°,0.04
3,C4-C5-C6-C7 68°,4.43
4,C4-C5-C6-C7 174°,5.45
5,C4-C5-C6-C7 95°,7.00

## Fc1ccc([C@@H]2CC[C@@H](C3CC3)C2)cc1

conformer,shape,relative energy (kJ/mol)
1,C4-C5-C6-C7 67°; C8-C9-C10-C11 -157°,0.00
2,C4-C5-C6-C7 58°; C8-C9-C10-C11 -84°,0.76
3,C4-C5-C6-C7 53°; C8-C9-C10-C11 86°,3.24
4,C4-C5-C6-C7 64°; C8-C9-C10-C11 79°,3.94
5,C4-C5-C6-C7 -120°; C8-C9-C10-C11 -27°,4.33

## Fc1ccc([C@@H]2CC[C@H](C3CC3)C2)cc1

conformer,shape,relative energy (kJ/mol)
1,C4-C5-C6-C7 52°; C8-C9-C10-C11 156°,0.00
2,C4-C5-C6-C7 59°; C8-C9-C10-C11 89°,0.77
3,C4-C5-C6-C7 -46°; C8-C9-C10-C11 156°,3.28
4,C4-C5-C6-C7 170°; C8-C9-C10-C11 159°,3.45
5,C4-C5-C6-C7 156°; C8-C9-C10-C11 87°,3.84

## Fc1ccc([C@@H]2CC[C@@H](Cl)C2)cc1

conformer,shape,relative energy (kJ/mol)
1,C4-C5-C6-C7 -130°,0.00
2,C4-C5-C6-C7 136°,3.83
3,C4-C5-C6-C7 169°,7.58